Geometry, computed (gas phase, Å, at the energy minimum)

19
C7H9ClN2
H -3.1794 0.8834 -1.2309
H -0.6745 -1.8506 1.6225
C 1.6725 -1.3454 0.3535
N 0.6940 -0.3960 0.8751
H 0.6174 -1.3331 2.7135
C -2.1029 0.9619 -1.1523
Cl 2.2649 1.5611 -0.8927
H -1.9900 -0.4345 0.4559
C 0.5761 1.2013 -0.9763
C -0.0368 0.3061 -0.0844
H 2.3613 -1.6156 1.1515
C -0.0773 -0.9895 1.9501
C -0.1837 1.8895 -1.9115
H 1.1788 -2.2560 -0.0075
N -1.5081 1.7821 -2.0188
C -1.4291 0.2191 -0.1938
H 2.2409 -0.9098 -0.4592
H -0.7373 -0.2473 2.3922
H 0.3133 2.5733 -2.5869
SMILES: CN(C)c1ccncc1Cl

25
C8H12N2O2S
C -0.8955 -0.4362 -2.3120
C -1.1236 2.4552 0.0808
H -0.7459 -0.9996 2.4132
H -2.1511 2.1803 -0.1389
H 2.2764 0.5880 0.0041
C -0.9896 -2.4701 -1.3218
H 2.5770 -0.8972 0.9457
H 0.8382 -1.8083 2.3729
H 0.6691 -0.2280 3.1411
O -0.6774 2.3536 -2.4725
H -1.0114 3.5371 0.1054
C -0.0047 -0.6594 -0.0735
C -0.2954 0.1413 -1.1947
O 1.2567 2.2697 -0.9365
S -0.0954 1.9054 -1.2419
H 2.4136 0.6749 1.7581
H -1.2782 -3.5111 -1.3892
H -1.1258 0.1913 -3.1611
C 2.0569 0.0684 0.9277
H -0.7665 2.0030 1.0015
C 0.3252 -0.8405 2.3100
H -0.2336 -2.6729 0.6648
N 0.6096 -0.1247 1.0756
C -0.3996 -1.9950 -0.1582
N -1.2290 -1.7251 -2.4009
SMILES: CN(C)c1ccncc1S(C)(=O)=O